Conformers of C=Cc1c[nH]c2cc(C=O)ccc12, calculated (gas phase, atoms numbered as in the SMILES, hydrogens last, from a machine-learned potential, ±0.1 kcal/mol)

| conformer | shape | energy above the lowest (kcal/mol) |
| --- | --- | --- |
| 1 | C1-C2-C3-C4 180°; C7-C8-C9-O10 -180° | 0.00 |
| 2 | C1-C2-C3-C4 1°; C7-C8-C9-O10 0° | 0.34 |